# Computed electron affinities of radicals (gas phase, 298.15 K, ±0.6 kcal/mol)

radical	anion	electron affinity (kcal/mol)
COP(C)(=O)OCc1ccc([NH])cc1	COP(C)(=O)OCc1ccc([NH-])cc1	47.6
CC(=O)[CH]Oc1cccc(C(N)=O)c1	CC(=O)[CH-]Oc1cccc(C(N)=O)c1	48.7
C=CCC(=N[O])c1ccc(F)cc1	C=CCC(=N[O-])c1ccc(F)cc1	48.9
[NH]c1nc(Cc2ccccc2)cs1	[NH-]c1nc(Cc2ccccc2)cs1	49.0
[CH2]C(=O)Nc1cccc2ccc(C(=O)O)cc12	[CH2-]C(=O)Nc1cccc2ccc(C(=O)O)cc12	50.8
C#C[CH]C(=O)c1cccc(C=O)c1	C#C[CH-]C(=O)c1cccc(C=O)c1	59.9
[CH2]C(=O)COc1cccc(C(N)=O)c1	[CH2-]C(=O)COc1cccc(C(N)=O)c1	61.9
CC(=O)[N]c1cccc2ccc(C(=O)O)cc12	CC(=O)[N-]c1cccc2ccc(C(=O)O)cc12	67.3
CC(=O)c1c(O)cnnc1C=Cc1ccc([N]c2ncsn2)cc1	CC(=O)c1c(O)cnnc1C=Cc1ccc([N-]c2ncsn2)cc1	69.2
CC(=O)COc1cccc(C([NH])=O)c1	CC(=O)COc1cccc(C([NH-])=O)c1	74.7
[C]#CCC(=O)c1cccc(C=O)c1	[C-]#CCC(=O)c1cccc(C=O)c1	81.8
CC(=O)c1c([O])cnnc1C=Cc1ccc(Nc2ncsn2)cc1	CC(=O)c1c([O-])cnnc1C=Cc1ccc(Nc2ncsn2)cc1	84.9
CC(=O)Nc1cccc2ccc(C([O])=O)cc12	CC(=O)Nc1cccc2ccc(C(=O)[O-])cc12	90.6